Effects of one substituent (calculated, gas phase, 298.15 K, ±0.02 eV)

Bond dissociation enthalpy

substituent	molecule	product	bond dissociation enthalpy (eV)
mercapto	C#CC(N)C(=O)NCS	C#C[CH]C(=O)NCS + [NH2]	3.063
nitro	C#CC(N)C(=O)NC[N+](=O)[O-]	C#C[CH]C(=O)NC[N+](=O)[O-] + [NH2]	3.084
methylthio	C#CC(N)C(=O)NCSC	C#C[CH]C(=O)NCSC + [NH2]	3.075
fluoro	C#CC(N)C(=O)NCF	C#C[CH]C(=O)NCF + [NH2]	3.060
amino	C#CC(N)C(=O)NCN	C#C[CH]C(=O)NCN + [NH2]	3.070

substituent	molecule	product	bond dissociation enthalpy (eV)
acetamido	CC(=O)Nc1cc(N)n[nH]1	CC(=O)Nc1[c]c(N)n[nH]1 + [H]	5.238
H	Nc1cc[nH]n1	Nc1[c]c[nH]n1 + [H]	5.239
4-methoxyphenyl	COc1ccc(-c2cc(N)n[nH]2)cc1	COc1ccc(-c2[c]c(N)n[nH]2)cc1 + [H]	5.223
fluoro	Nc1cc(F)[nH]n1	Nc1[c]c(F)[nH]n1 + [H]	5.291
vinyl	C=Cc1cc(N)n[nH]1	C=Cc1[c]c(N)n[nH]1 + [H]	5.232

Deprotonation enthalpy

substituent	molecule	product	deprotonation enthalpy (eV)
methylsulfonyl	CS(=O)(=O)CC(N)CC#N	CS(=O)(=O)CC([NH-])CC#N	15.885
formyl	N#CCC(N)CC=O	N#CCC([NH-])CC=O	16.188
2-furyl	N#CCC(N)Cc1ccco1	N#CCC([NH-])Cc1ccco1	16.416
H	CC(N)CC#N	CC([NH-])CC#N	16.556
tert-butyl	CC(C)(C)CC(N)CC#N	CC(C)(C)CC([NH-])CC#N	16.351